## Deprotonation enthalpies, computed (gas phase, 298.15 K, ±0.6 kcal/mol)

### O=C(CCO)c1cccc(Cl)c1

ion formed	atom	deprotonation enthalpy (kcal/mol)
O=C([CH-]CO)c1cccc(Cl)c1	C	348.1
O=C(CC[O-])c1cccc(Cl)c1	O	361.3

### N#Cc1nc(O)c[nH]1

ion formed	atom	deprotonation enthalpy (kcal/mol)
N#Cc1nc(O)c[n-]1	N	328.2
N#Cc1nc([O-])c[nH]1	O	343.3

### NNc1ccc2cnc(COc3ncns3)cc2c1

ion formed	atom	deprotonation enthalpy (kcal/mol)
N[N-]c1ccc2cnc(COc3ncns3)cc2c1	N	341.7
[NH-]Nc1ccc2cnc(COc3ncns3)cc2c1	N	361.7

### C=Cc1ccc2c(NC(C)=O)c[nH]c2c1

ion formed	atom	deprotonation enthalpy (kcal/mol)
C=Cc1ccc2c(NC(C)=O)c[n-]c2c1	N	338.1
C=Cc1ccc2c([N-]C(C)=O)c[nH]c2c1	N	347.6
C=Cc1ccc2c(NC([CH2-])=O)c[nH]c2c1	C	369.7

### C#Cc1cccc2c1NC(NS(=O)(=O)c1cc(OC)n[nH]1)CC2

ion formed	atom	deprotonation enthalpy (kcal/mol)
C#Cc1cccc2c1NC([N-]S(=O)(=O)c1cc(OC)n[nH]1)CC2	N	329.1
C#Cc1cccc2c1NC(NS(=O)(=O)c1cc(OC)n[n-]1)CC2	N	329.2
C#Cc1cccc2c1[N-]C(NS(=O)(=O)c1cc(OC)n[nH]1)CC2	N	335.9
[C-]#Cc1cccc2c1NC(NS(=O)(=O)c1cc(OC)n[nH]1)CC2	C	358.2

### O=C(CNS(=O)(=O)c1n[nH]nc1[N+](=O)[O-])C1CNCS1

ion formed	atom	deprotonation enthalpy (kcal/mol)
O=C(CNS(=O)(=O)c1n[n-]nc1[N+](=O)[O-])C1CNCS1	N	308.0
O=C([CH-]NS(=O)(=O)c1n[nH]nc1[N+](=O)[O-])C1CNCS1	C	330.4
O=C(C[N-]S(=O)(=O)c1n[nH]nc1[N+](=O)[O-])C1CNCS1	N	331.1
O=C(CNS(=O)(=O)c1n[nH]nc1[N+](=O)[O-])[C-]1CNCS1	C	338.0

### C=Cc1cccc(S(=O)(=O)NC)c1

ion formed	atom	deprotonation enthalpy (kcal/mol)
C=Cc1cccc(S(=O)(=O)[N-]C)c1	N	343.4

### CC(C)c1cc(C(N)=O)ccn1

ion formed	atom	deprotonation enthalpy (kcal/mol)
CC(C)c1cc(C([NH-])=O)ccn1	N	348.2

### CNC=Cc1nc(O)[nH]c1C

ion formed	atom	deprotonation enthalpy (kcal/mol)
CNC=Cc1nc([O-])[nH]c1C	O	340.2
CNC=Cc1nc(O)[n-]c1C	N	343.0

### C=C(C)C=CCC=O

ion formed	atom	deprotonation enthalpy (kcal/mol)
C=C(C)C=C[CH-]C=O	C	344.2